Reaction enthalpies from bond strengths, calculated (isolated molecules, 298.15 K, bond dissociation enthalpies in kJ/mol, ±3 kJ/mol):

CC(=O)CS(=O)(=O)NCC(=O)O + methane, C -> acetone, CC(C)=O + CS(=O)(=O)NCC(=O)O
Broken: C-C in CC(=O)CS(=O)(=O)NCC(=O)O 354.7, C-H in methane, C 438.0
Formed: C-C in acetone, CC(C)=O 352.2, C-H in CS(=O)(=O)NCC(=O)O 434.1
ΔH = 792.7 - 786.3 = 6.4 kJ/mol

CC(N)(O)CF + methane, C -> ethane, CC + NC(O)CF
Broken: C-C in CC(N)(O)CF 366.2, C-H in methane, C 438.0
Formed: C-C in ethane, CC 376.5, C-H in NC(O)CF 395.4
ΔH = 804.2 - 771.9 = 32.3 kJ/mol

C#CCNS(=O)(=O)c1cccc(CO)c1 + hydrogen peroxide, OO -> hydroxyacetylene, C#CO + O=S(=O)(NCO)c1cccc(CO)c1
Broken: C-C in C#CCNS(=O)(=O)c1cccc(CO)c1 494.6, O-O in hydrogen peroxide, OO 209.5
Formed: C-O in hydroxyacetylene, C#CO 512.3, C-O in O=S(=O)(NCO)c1cccc(CO)c1 399.6
ΔH = 704.1 - 911.9 = -207.8 kJ/mol

NC(=O)CNc1cccc(-c2ccccc2)c1 + water, O -> NC(=O)CNO + biphenyl, c1ccc(-c2ccccc2)cc1
Broken: N-C in NC(=O)CNc1cccc(-c2ccccc2)c1 420.1, O-H in water, O 496.4
Formed: N-O in NC(=O)CNO 257.7, C-H in biphenyl, c1ccc(-c2ccccc2)cc1 471.1
ΔH = 916.5 - 728.8 = 187.7 kJ/mol